Proton affinities (calculated, isolated molecules, 298.15 K, machine-learned potential, ±0.5 kcal/mol)

CS(=O)(=O)c1cc(C2CC2)ccn1

ion formed: atom | proton affinity (kcal/mol)
- CS(=O)(=O)c1cc(C2CC2)cc[nH+]1: N | 221.7
- CS(=O)(=[OH+])c1cc(C2CC2)ccn1: O | 205.0

CS(=O)(=O)c1cc(C=O)ccn1

- CS(=O)(=O)c1cc(C=O)cc[nH+]1: N | 210.0
- CS(=O)(=[OH+])c1cc(C=O)ccn1: O | 197.1
- CS(=O)(=O)c1cc(C=[OH+])ccn1: O | 183.0

CS(=O)(=O)c1cc(CO)ccn1

- CS(=O)(=O)c1cc(CO)cc[nH+]1: N | 219.7
- CS(=O)(=[OH+])c1cc(CO)ccn1: O | 204.7
- CS(=O)(=O)c1cc(C[OH2+])ccn1: O | 178.8

CS(=O)(=O)c1cc(S)ccn1

- CS(=O)(=O)c1cc(S)cc[nH+]1: N | 217.6
- CS(=O)(=[OH+])c1cc(S)ccn1: O | 201.4
- CS(=O)(=O)c1cc([SH2+])ccn1: S | 174.0

CS(=O)(=O)c1ccnc(C(N)=O)c1

- CS(=O)(=O)c1cc[nH+]c(C(N)=O)c1: N | 213.4
- CS(=O)(=O)c1ccnc(C(N)=[OH+])c1: O | 209.3
- CS(=O)(=[OH+])c1ccnc(C(N)=O)c1: O | 189.9

CS(=O)(=O)c1ccnc(C=O)c1

- CS(=O)(=O)c1cc[nH+]c(C=O)c1: N | 210.8
- CS(=O)(=O)c1ccnc(C=[OH+])c1: O | 194.7
- CS(=O)(=[OH+])c1ccnc(C=O)c1: O | 188.3

CS(=O)(=O)c1ccnc(Cl)c1

- CS(=O)(=O)c1cc[nH+]c(Cl)c1: N | 208.4
- CS(=O)(=[OH+])c1ccnc(Cl)c1: O | 187.7

CS(=O)(=O)c1ccnc(F)c1

- CS(=O)(=O)c1cc[nH+]c(F)c1: N | 203.9
- CS(=O)(=[OH+])c1ccnc(F)c1: O | 186.9